Vibrations (calculated, gas phase, harmonic)

O/N=C/OB(O)[C@@]1(S)[C@H](F)CCN[C@@H]1B(O)O, C6H13B2FN2O5S:

Vibrational wavenumbers, cm⁻¹: 35, 60, 71, 74, 104, 115, 119, 134, 149, 165, 184, 203, 217, 266, 278, 284, 314, 338, 371, 381, 394, 431, 446, 456, 507, 556, 563, 578, 601, 634, 697, 707, 727, 760, 821, 852, 871, 892, 926, 948, 964, 994, 1012, 1033, 1038, 1047, 1066, 1087, 1109, 1123, 1152, 1192, 1211, 1235, 1251, 1273, 1305, 1324, 1354, 1362, 1376, 1381, 1403, 1424, 1426, 1449, 1460, 1486, 1501, 1502, 1697, 2722, 2992, 3030, 3036, 3050, 3098, 3106, 3182, 3462, 3645, 3775, 3851, 3858
Zero-point energy: 141.9 kcal/mol
Entropy at 298.15 K (vibrations below 60 cm^-1 counted as 60): 569.6 J/(mol K)
Rotational constants (GHz): 0.588, 0.313, 0.260

O/N=C/OB(O)c1ccc(C(F)(F)F)cn1, C7H6BF3N2O3:

Vibrational wavenumbers, cm⁻¹: 4, 34, 54, 67, 88, 93, 152, 186, 192, 230, 322, 345, 346, 368, 388, 403, 411, 447, 492, 577, 590, 607, 645, 654, 673, 713, 757, 792, 819, 879, 941, 965, 998, 1009, 1038, 1056, 1100, 1142, 1152, 1187, 1205, 1215, 1268, 1299, 1312, 1356, 1393, 1416, 1443, 1463, 1527, 1615, 1654, 1716, 3180, 3192, 3203, 3216, 3754, 3855
Zero-point energy: 90.3 kcal/mol
Entropy at 298.15 K (vibrations below 60 cm^-1 counted as 60): 514.9 J/(mol K)
Rotational constants (GHz): 1.790, 0.174, 0.163

O/N=C/OB(O)c1ccccc1F, C7H7BFNO3:

Vibrational wavenumbers, cm⁻¹: 41, 59, 86, 125, 136, 158, 238, 276, 310, 326, 372, 426, 434, 477, 512, 545, 562, 588, 646, 685, 713, 756, 776, 839, 881, 942, 972, 978, 1003, 1008, 1052, 1101, 1132, 1172, 1229, 1248, 1281, 1300, 1318, 1379, 1399, 1441, 1483, 1526, 1621, 1664, 1704, 3187, 3194, 3196, 3209, 3218, 3854, 3856
Zero-point energy: 89.5 kcal/mol
Entropy at 298.15 K (vibrations below 60 cm^-1 counted as 60): 453.2 J/(mol K)
Rotational constants (GHz): 1.075, 0.657, 0.511